Electron affinities of radicals (computed, gas phase, 298.15 K, ±3 kJ/mol)

radical	anion	electron affinity (kJ/mol)
COC(=O)[CH]OCN(C)C	COC(=O)[CH-]OCN(C)C	135
CP(C)c1cccc(CNC2CCC([N+](=O)[O-])CC2([NH])CCO)c1	CP(C)c1cccc(CNC2CCC([N+](=O)[O-])CC2([NH-])CCO)c1	195
CP(C)c1cccc(CNC2CCC([N+](=O)[O-])CC2(N)CC[O])c1	CP(C)c1cccc(CNC2CCC([N+](=O)[O-])CC2(N)CC[O-])c1	265